Geometry and vibrations of NCCC(=O)c1ccc([N+](=O)[O-])cc1, C9H10N2O3, calculated (gas phase, Å, at the energy minimum):

24
NCCC(=O)c1ccc([N+](=O)[O-])cc1
N 1.2756 3.7913 -0.3620
C -0.0855 3.4552 -0.7691
C -0.4874 2.1171 -0.1773
C 0.3092 0.9676 -0.7486
O 1.1196 1.1359 -1.6379
C 0.0767 -0.4100 -0.2024
C -0.8515 -0.6601 0.8088
C -1.0409 -1.9501 1.2874
C -0.2868 -2.9722 0.7365
N -0.4791 -4.3406 1.2406
O -1.3051 -4.5055 2.1256
O 0.2000 -5.2255 0.7430
C 0.6437 -2.7570 -0.2703
C 0.8197 -1.4647 -0.7371
H 1.9279 3.2300 -0.8934
H 1.4763 4.7582 -0.5756
H -0.2204 3.4211 -1.8546
H -0.7563 4.2185 -0.3768
H -1.5470 1.9146 -0.3583
H -0.3443 2.1386 0.9052
H -1.4316 0.1460 1.2321
H -1.7508 -2.1699 2.0685
H 1.2056 -3.5882 -0.6648
H 1.5324 -1.2503 -1.5194

Harmonic vibrations (cm^-1): 30, 44, 59, 91, 112, 161, 237, 240, 250, 306, 312, 398, 415, 441, 473, 514, 539, 573, 636, 688, 698, 758, 766, 851, 865, 866, 884, 915, 926, 991, 1012, 1018, 1034, 1066, 1117, 1127, 1132, 1177, 1195, 1232, 1257, 1323, 1346, 1356, 1385, 1399, 1432, 1437, 1449, 1508, 1530, 1588, 1647, 1653, 1659, 1745, 3013, 3032, 3082, 3091, 3212, 3215, 3237, 3238, 3514, 3599
Zero-point energy: 117.4 kcal/mol
Entropy at 298.15 K (vibrations below 60 cm^-1 counted as 60): 472.7 J/(mol K)
Rotational constants (GHz): 2.425, 0.277, 0.255